**Acidities, computed (gas phase, 298.15 K, machine-learned potential, ±2 kJ/mol)**

CC(=O)NCSCCl:

ion formed         atom  deprotonation enthalpy (kJ/mol)
CC(=O)[N-]CSCCl    N     1455.6
[CH2-]C(=O)NCSCCl  C     1527.0

O=CC1CC(O)CCC1C(F)(F)F:

ion formed                 atom  deprotonation enthalpy (kJ/mol)
O=C[C-]1CC(O)CCC1C(F)(F)F  C     1457.6
O=CC1CC([O-])CCC1C(F)(F)F  O     1511.5

CC1CC(Br)OC1=O:

ion formed         atom  deprotonation enthalpy (kJ/mol)
C[C-]1CC(Br)OC1=O  C     1489.7

CC(C)CNS(C)(=O)=O:

ion formed              atom  deprotonation enthalpy (kJ/mol)
CC(C)C[N-]S(C)(=O)=O    N     1449.0
[CH2-]S(=O)(=O)NCC(C)C  C     1540.1

CC(=O)c1nc2ccc(C(C)C)cc2[nH]1:

ion formed                          atom  deprotonation enthalpy (kJ/mol)
CC(=O)c1nc2ccc(C(C)C)cc2[n-]1       N     1414.6
[CH2-]C(=O)c1nc2ccc(C(C)C)cc2[nH]1  C     1477.9

COC(=O)c1nc(N)cs1:

ion formed             atom  deprotonation enthalpy (kJ/mol)
COC(=O)c1nc([NH-])cs1  N     1506.7

CC(=O)NCC(=O)C=CCCO:

ion formed                atom  deprotonation enthalpy (kJ/mol)
CC(=O)N[CH-]C(=O)C=CCCO   C     1418.6
CC(=O)[N-]CC(=O)C=CCCO    N     1431.2
[CH2-]C(=O)NCC(=O)C=CCCO  C     1495.5
CC(=O)NCC(=O)C=CCC[O-]    O     1519.5